Computed reaction energies (isolated molecules, 298.15 K, ±0.7 kcal/mol):

reaction: type, heat of reaction (kcal/mol), Gibbs energy of reaction (kcal/mol)
OCc1cccc(CCc2ccccc2)c1 + ClCl (chlorine) = OCc1cc(Cl)cc(CCc2ccccc2)c1 + Cl (hydrogen chloride): chlorination of the aromatic ring, -29.7, -29.0
OCc1cccc(F)c1 + C (methane) = CO (methanol) + Cc1cccc(F)c1: exchange of groups with methane, 4.3, 1.9
[N-]=[N+]=Nc1cccc(CS)c1 + C (methane) = CS (methanethiol) + Cc1cccc(N=[N+]=[N-])c1: exchange of groups with methane, 2.9, 0.3